**Bond lengths and angles of CS[C@H]1N[C@@H](C)[C@H](CO)C[C@H]1S(N)(=O)=O, calculated (isolated molecules, atoms numbered as in the SMILES, hydrogens last)**

{"bond": "C1-S2", "length_angstrom": 1.800}
{"bond": "S2-C3", "length_angstrom": 1.814}
{"bond": "C3-N4", "length_angstrom": 1.446}
{"bond": "N4-C5", "length_angstrom": 1.466}
{"bond": "C5-C6", "length_angstrom": 1.519}
{"bond": "C5-C7", "length_angstrom": 1.537}
{"bond": "C7-C8", "length_angstrom": 1.518}
{"bond": "C8-O9", "length_angstrom": 1.421}
{"bond": "C7-C10", "length_angstrom": 1.529}
{"bond": "C10-C11", "length_angstrom": 1.533}
{"bond": "C11-S12", "length_angstrom": 1.795}
{"bond": "S12-N13", "length_angstrom": 1.639}
{"bond": "S12=O14", "length_angstrom": 1.429}
{"bond": "S12=O15", "length_angstrom": 1.434}
{"bond": "C11-C3", "length_angstrom": 1.538}
{"bond": "C1-H16", "length_angstrom": 1.085}
{"bond": "C1-H17", "length_angstrom": 1.087}
{"bond": "C1-H18", "length_angstrom": 1.088}
{"bond": "C3-H19", "length_angstrom": 1.095}
{"bond": "N4-H20", "length_angstrom": 1.016}
{"bond": "C5-H21", "length_angstrom": 1.098}
{"bond": "C6-H22", "length_angstrom": 1.088}
{"bond": "C6-H23", "length_angstrom": 1.088}
{"bond": "C6-H24", "length_angstrom": 1.092}
{"bond": "C7-H25", "length_angstrom": 1.094}
{"bond": "C8-H26", "length_angstrom": 1.092}
{"bond": "C8-H27", "length_angstrom": 1.098}
{"bond": "O9-H28", "length_angstrom": 0.958}
{"bond": "C10-H29", "length_angstrom": 1.087}
{"bond": "C10-H30", "length_angstrom": 1.095}
{"bond": "C11-H31", "length_angstrom": 1.091}
{"bond": "N13-H32", "length_angstrom": 1.010}
{"bond": "N13-H33", "length_angstrom": 1.009}

{"angle": "C1-S2-C3", "value_degrees": 98.0}
{"angle": "S2-C3-N4", "value_degrees": 111.4}
{"angle": "S2-C3-C11", "value_degrees": 112.6}
{"angle": "N4-C3-C11", "value_degrees": 114.0}
{"angle": "C3-N4-C5", "value_degrees": 112.5}
{"angle": "N4-C5-C6", "value_degrees": 107.8}
{"angle": "N4-C5-C7", "value_degrees": 112.5}
{"angle": "C6-C5-C7", "value_degrees": 113.0}
{"angle": "C5-C7-C8", "value_degrees": 111.2}
{"angle": "C5-C7-C10", "value_degrees": 110.6}
{"angle": "C8-C7-C10", "value_degrees": 109.6}
{"angle": "C7-C8-O9", "value_degrees": 108.4}
{"angle": "C7-C10-C11", "value_degrees": 113.4}
{"angle": "C10-C11-S12", "value_degrees": 109.7}